Calculated geometry (gas phase, Å, at the energy minimum)

33
C12H20Si
H 0.9073 2.2223 -0.4279
Si -1.1074 0.8550 -0.9032
C 1.6979 -0.6116 -0.2717
H 3.5786 1.9881 -0.3242
H 4.5870 0.6955 0.3233
C -0.8046 -1.5640 2.5377
C -2.9405 1.2169 -0.7836
H 0.3421 -3.4589 2.6800
H -0.5659 -1.3375 3.5792
H -3.2377 1.4338 0.2439
C -0.7671 -0.6428 0.1972
C 3.8588 0.9424 -0.4471
H -1.5717 0.3645 1.9523
H 4.3396 0.8332 -1.4176
C 0.7373 -2.5604 0.8406
H -0.4533 3.2364 -0.9273
H 0.1801 0.2434 1.9084
H -1.8245 -1.9624 2.5404
C -0.6677 0.4483 -2.6740
H -1.6138 -1.3238 0.0305
C -0.7441 -0.2985 1.6896
H 1.4407 -3.3318 0.5516
C -0.1680 2.3668 -0.3321
H -0.3861 2.5950 0.7125
H 0.3993 0.2455 -2.7756
H 0.3383 -1.9155 -1.1394
H -3.5356 0.3709 -1.1312
H -1.2153 -0.4275 -3.0272
C 0.4967 -1.4524 -0.1606
H -0.9160 1.2810 -3.3342
C 2.6838 0.0810 -0.3486
C 0.1380 -2.6158 2.0305
H -3.2062 2.0830 -1.3920
SMILES: CC#C[C@H]1C=CCC[C@H]1[Si](C)(C)C

34
C16H18
C -1.6706 -2.2324 -3.2733
C 2.9525 1.2474 -0.9958
H -1.4591 -1.4306 3.5331
H -3.9607 -0.9134 2.8583
H -3.9718 -0.5631 0.4832
C -3.0538 -0.4345 1.0424
H -1.8789 1.0007 -0.0071
C -3.0429 -0.6209 2.3628
H 2.0870 3.1765 -0.6370
H -2.1614 -1.7026 -4.0876
H 0.2263 0.2298 3.0030
H -2.0777 0.0923 4.1240
H 4.4252 2.7678 -1.3761
C -0.5373 -0.2969 1.0568
H 0.1095 2.3142 0.5252
C -1.7873 -0.8159 -1.0173
C -1.7390 -1.4605 -2.0360
H -0.4141 -1.3799 1.1538
H 1.5370 -1.6805 -0.0095
C 1.9711 2.1082 -0.5043
C 0.6748 0.2461 0.3461
C 1.6553 -0.6127 -0.1434
C -1.8183 -0.4478 3.2117
C -0.7168 0.2867 2.4584
H -0.6346 -2.4068 -3.5592
C 4.1472 1.7788 -1.7363
H -0.9759 1.3457 2.3765
H 3.5272 -0.8106 -1.1681
C -1.8258 -0.0659 0.2414
C 0.8509 1.6172 0.1545
H 3.9368 1.8634 -2.8034
C 2.7776 -0.1205 -0.8016
H -2.1580 -3.1985 -3.1543
H 5.0055 1.1192 -1.6207
SMILES: CC#C[C@H]1C=CCC[C@@H]1c1ccc(C)cc1

31
C15H15F
H -2.1924 1.0758 2.7799
H 0.0707 0.2664 2.2142
C 0.9002 -0.9913 -0.1241
H 0.3458 -0.0523 -1.9755
C 1.1510 -0.4855 -1.3996
C -0.0909 2.5700 0.0189
H -4.0206 -0.2411 1.9496
H -0.5427 -1.7782 1.2020
H 0.8164 3.5385 -1.6156
H -3.7890 -1.1055 -0.3641
C 0.2157 3.7791 -0.7395
H -1.4642 -1.8333 -1.1798
C -0.3297 1.5644 0.6423
F 4.6927 -1.1076 -1.7287
H 2.6320 -0.1359 -2.9371
H -0.6964 4.2686 -1.0758
C -2.0360 0.3981 1.9503
C -0.6367 0.3353 1.3824
C 1.9660 -1.5358 0.5927
C -0.4651 -0.9320 0.5111
C -2.9323 -1.2477 0.2973
H 1.7882 -1.9383 1.5824
H 4.0787 -2.0030 0.6141
C -1.6319 -1.0254 -0.4665
C 2.4285 -0.5216 -1.9490
C 3.4553 -1.0674 -1.2024
C 3.2513 -1.5788 0.0651
H 0.7764 4.4856 -0.1301
H -2.9884 -2.2842 0.6455
H -1.7012 -0.0940 -1.0336
C -3.0511 -0.3230 1.4735
SMILES: CC#C[C@H]1C=CCC[C@H]1c1ccc(F)cc1

31
C15H15F
H -0.5087 2.2226 -1.2042
C -2.4086 2.3798 -0.2471
C -3.2454 0.3582 0.7850
H -0.0210 -0.8353 4.2763
H 0.6537 0.7098 -2.5473
H 1.5491 -1.6384 4.2707
H 1.8344 -1.0363 -3.7207
C 0.3922 -0.3185 -2.2837
C 1.3908 0.0981 -0.0250
C 2.6523 -0.5107 -0.5933
C -3.3768 1.6950 0.4643
C 0.1416 -0.4026 -0.7780
C 1.5257 -1.2489 -2.6956
C -1.2704 1.6911 -0.6486
H -0.5229 -0.5647 -2.8232
H 1.4423 0.0889 4.6094
H 3.5396 -0.4407 0.0224
H 3.6437 -1.5536 -2.1023
F -4.4820 2.3536 0.8566
C 1.0280 -0.7193 4.0093
C 1.2794 -0.1780 1.4102
H -1.9748 -1.3570 0.6215
H 1.1771 -2.2865 -2.6947
H 0.0131 -1.4564 -0.5135
C 1.1676 -0.4298 2.5850
C 2.7051 -1.1214 -1.7775
C -2.0973 -0.3111 0.3728
H 1.4440 1.1863 -0.1501
H -2.5506 3.4255 -0.4763
H -4.0236 -0.1384 1.3455
C -1.0977 0.3386 -0.3480
SMILES: CC#C[C@H]1C=CCC[C@@H]1c1ccc(F)cc1